Calculated positions (Å), relaxed molecules. Atoms in the order of the SMILES, hydrogens last

**C#CCC[C@](O)([SiH3])C#N**

atom x y z
C1 0.482 1.203 -2.936
C2 0.215 0.212 -2.302
C3 -0.116 -0.975 -1.514
C4 0.383 -0.912 -0.066
C5 -0.170 0.263 0.756
O6 0.404 1.511 0.391
Si7 0.283 0.059 2.600
C8 -1.638 0.302 0.632
N9 -2.793 0.298 0.550
H10 0.716 2.068 -3.507
H11 0.318 -1.850 -1.999
H12 -1.199 -1.109 -1.520
H13 0.106 -1.849 0.422
H14 1.470 -0.831 -0.044
H15 0.336 1.611 -0.567
H16 1.749 -0.056 2.665
H17 -0.199 1.231 3.344
H18 -0.349 -1.177 3.094

**C=C(C)[C@H]1C[C@@H]1/C=C/c1ccc(OC)cc1**

atom x y z
C1 0.829 4.714 -0.348
C2 0.564 4.213 -1.556
C3 0.339 5.090 -2.753
C4 0.474 2.753 -1.826
C5 1.679 2.021 -2.349
C6 1.159 1.733 -0.958
C7 0.492 0.449 -0.690
C8 0.580 -0.207 0.474
C9 -0.048 -1.489 0.806
C10 -0.727 -2.280 -0.134
C11 -1.307 -3.480 0.224
C12 -1.226 -3.937 1.545
O13 -1.828 -5.131 1.794
C14 -1.776 -5.604 3.124
C15 -0.555 -3.176 2.493
C16 0.025 -1.966 2.111
H17 0.968 4.074 0.512
H18 0.902 5.782 -0.194
H19 0.422 6.143 -2.497
H20 1.063 4.859 -3.537
H21 -0.652 4.913 -3.175
H22 -0.471 2.437 -2.255
H23 2.603 2.578 -2.419
H24 1.534 1.263 -3.105
H25 1.758 2.121 -0.146
H26 -0.098 0.040 -1.504
H27 1.167 0.241 1.269
H28 -0.796 -1.958 -1.163
H29 -1.826 -4.089 -0.501
H30 -0.746 -5.767 3.446
H31 -2.263 -4.908 3.809
H32 -2.309 -6.548 3.127
H33 -0.473 -3.503 3.518
H34 0.546 -1.379 2.858

**C#C[C@H]1C[C@H]1/C=C\C(N)=O**

atom x y z
C1 1.045 2.746 2.168
C2 0.141 2.334 1.484
C3 -0.928 1.839 0.659
C4 -0.826 1.967 -0.835
C5 -0.721 0.600 -0.210
C6 0.590 -0.056 -0.194
C7 0.850 -1.359 -0.373
C8 -0.167 -2.409 -0.625
N9 0.348 -3.670 -0.681
O10 -1.358 -2.203 -0.787
H11 1.833 3.113 2.777
H12 -1.914 1.927 1.089
H13 -1.727 2.194 -1.384
H14 0.081 2.407 -1.218
H15 -1.573 -0.051 -0.310
H16 1.436 0.598 -0.008
H17 1.882 -1.683 -0.327
H18 1.302 -3.862 -0.449
H19 -0.296 -4.433 -0.780

**C=C[C@H](N/C=C/C(C)(C)C)C(=O)O**

atom x y z
C1 3.808 1.221 2.376
C2 2.755 1.730 1.741
C3 1.770 0.947 0.912
N4 0.497 0.927 1.586
C5 -0.596 0.361 0.919
C6 -0.671 0.072 -0.384
C7 -1.887 -0.468 -1.096
C8 -2.313 0.535 -2.172
C9 -3.057 -0.718 -0.152
C10 -1.501 -1.785 -1.775
C11 2.296 -0.455 0.627
O12 2.159 -1.402 1.352
O13 2.977 -0.507 -0.534
H14 4.454 1.855 2.964
H15 4.051 0.168 2.332
H16 2.526 2.785 1.822
H17 1.645 1.456 -0.045
H18 0.584 0.600 2.537
H19 -1.445 0.202 1.571
H20 0.192 0.227 -1.024
H21 -2.619 1.480 -1.722
H22 -1.491 0.737 -2.859
H23 -3.150 0.142 -2.752
H24 -3.380 0.203 0.335
H25 -3.904 -1.112 -0.715
H26 -2.798 -1.445 0.618
H27 -0.662 -1.636 -2.457
H28 -2.338 -2.181 -2.351
H29 -1.206 -2.529 -1.034
H30 3.303 -1.412 -0.619

**COC(=O)CC(=O)C(=O)Cc1ccncc1**

atom x y z
C1 3.099 -0.437 -2.601
O2 2.770 -1.405 -1.594
C3 1.604 -1.188 -0.985
O4 0.868 -0.266 -1.229
C5 1.299 -2.255 0.036
C6 0.169 -1.793 0.919
O7 -0.878 -2.381 1.040
C8 0.442 -0.523 1.737
O9 1.586 -0.171 1.903
C10 -0.759 0.198 2.294
C11 -1.469 0.927 1.179
C12 -2.656 0.453 0.636
C13 -3.252 1.162 -0.401
N14 -2.746 2.280 -0.924
C15 -1.597 2.719 -0.403
C16 -0.926 2.087 0.634
H17 3.117 0.560 -2.170
H18 2.364 -0.468 -3.402
H19 4.079 -0.720 -2.966
H20 2.191 -2.449 0.630
H21 1.003 -3.171 -0.472
H22 -0.402 0.896 3.047
H23 -1.432 -0.528 2.747
H24 -3.109 -0.456 1.009
H25 -4.181 0.813 -0.832
H26 -1.193 3.622 -0.841
H27 0.006 2.489 1.006

**CC#CCC(O)O**

atom x y z
C1 0.781 -1.341 2.498
C2 0.292 -1.016 1.161
C3 -0.146 -0.764 0.066
C4 -0.626 -0.409 -1.269
C5 -0.395 1.069 -1.565
O6 -1.294 1.792 -0.763
O7 0.926 1.458 -1.338
H8 -0.049 -1.452 3.192
H9 1.345 -2.271 2.487
H10 1.433 -0.554 2.872
H11 -0.096 -0.996 -2.018
H12 -1.691 -0.621 -1.361
H13 -0.577 1.268 -2.623
H14 -1.079 2.722 -0.868
H15 1.173 1.117 -0.471